**Bond strengths, calculated (isolated molecules, 298.15 K, machine-learned potential, ±0.5 kcal/mol)**

Clc1cnccc1Cc1ccccc1

bond: radicals formed | bond dissociation enthalpy (kcal/mol)
- C-H: Clc1cnccc1[CH]c1ccccc1 + [H] | 84.3
- C-C: [CH2]c1ccncc1Cl + [c]1ccccc1 | 92.0
- C-C: Clc1[c]ccnc1 + [CH2]c1ccccc1 | 93.5
- C-Cl: [Cl] + [c]1cnccc1Cc1ccccc1 | 97.5
- C-H: Clc1cn[c]cc1Cc1ccccc1 + [H] | 108.2
- C-H: Clc1[c]nccc1Cc1ccccc1 + [H] | 108.5
- C-H: Clc1cnccc1Cc1c[c]ccc1 + [H] | 112.7
- C-H: Clc1cnccc1Cc1[c]cccc1 + [H] | 112.9
- C-H: Clc1cnccc1Cc1cc[c]cc1 + [H] | 113.0
- C-H: Clc1cnc[c]c1Cc1ccccc1 + [H] | 113.5

OCCCc1cncnn1

- C-C: [CH2]CO + [CH2]c1cncnn1 | 81.9
- C-C: [CH2]O + [CH2]Cc1cncnn1 | 89.2
- C-H: OCC[CH]c1cncnn1 + [H] | 90.6
- C-H: O[CH]CCc1cncnn1 + [H] | 95.5
- C-O: [OH] + [CH2]CCc1cncnn1 | 96.4
- C-H: OC[CH]Cc1cncnn1 + [H] | 99.5
- C-C: [CH2]CCO + [c]1cncnn1 | 104.3
- C-H: OCCCc1[c]ncnn1 + [H] | 105.2
- O-H: [O]CCCc1cncnn1 + [H] | 106.8
- C-H: OCCCc1cn[c]nn1 + [H] | 110.8

C=Cc1cc(C(C)C)oc1Br

- C-C: C=Cc1cc([CH]C)oc1Br + [CH3] | 73.8
- C-H: C=Cc1cc([C](C)C)oc1Br + [H] | 82.5
- C-Br: C=Cc1[c]oc(C(C)C)c1 + [Br] | 87.0
- C-H: [CH2]C(C)c1cc(C=C)c(Br)o1 + [H] | 102.7
- C-H: C=[C]c1cc(C(C)C)oc1Br + [H] | 105.5
- C-C: C=Cc1c[c]oc1Br + C[CH]C | 111.6
- C-H: [CH]=Cc1cc(C(C)C)oc1Br + [H] | 111.6
- C-H: C=Cc1[c]c(C(C)C)oc1Br + [H] | 119.6
- C-C: [CH]=C + CC(C)c1c[c]c(Br)o1 | 125.4

O=C1CCCC1C(F)F

- C-C: O=C1[CH]CCC1 + F[CH]F | 86.5
- C-H: O=C1[CH]CCC1C(F)F + [H] | 91.5
- C-H: O=C1CCC[C]1C(F)F + [H] | 92.0
- C-H: O=C1C[CH]CC1C(F)F + [H] | 98.8
- C-H: O=C1CC[CH]C1C(F)F + [H] | 99.2
- C-H: O=C1CCCC1[C](F)F + [H] | 102.5
- C-F: O=C1CCCC1[CH]F + [F] | 121.1

C#Cc1cc(C(=O)O)n[nH]1

- N-H: C#CC1=CC(C(=O)O)=N[N]1 + [H] | 106.5
- C-O: C#Cc1cc([C]=O)n[nH]1 + [OH] | 109.5
- C-C: C#Cc1c[c]n[nH]1 + O=[C]O | 110.2
- O-H: C#Cc1cc(C([O])=O)n[nH]1 + [H] | 110.7
- C-H: C#Cc1[c]c(C(=O)O)n[nH]1 + [H] | 123.4
- C-H: [C]#Cc1cc(C(=O)O)n[nH]1 + [H] | 130.6
- C-C: [C]#C + O=C(O)c1c[c][nH]n1 | 146.4

CCOC1CCNCC1

- C-O: [CH2]C + [O]C1CCNCC1 | 85.7
- C-C: [CH3] + [CH2]OC1CCNCC1 | 86.7
- C-O: CC[O] + [CH]1CCNCC1 | 86.7
- C-H: CCOC1C[CH]NCC1 + [H] | 91.9
- C-H: C[CH]OC1CCNCC1 + [H] | 94.1
- C-H: CCO[C]1CCNCC1 + [H] | 95.0
- N-H: CCOC1CC[N]CC1 + [H] | 95.1
- C-H: CCOC1[CH]CNCC1 + [H] | 100.7
- C-H: [CH2]COC1CCNCC1 + [H] | 102.5

c1cc2c(cn1)NC2

- N-H: c1cc2c(cn1)[N]C2 + [H] | 88.9
- C-H: [CH]1Nc2cnccc21 + [H] | 92.7
- C-H: [c]1cc2c(cn1)NC2 + [H] | 106.6
- C-H: [c]1nccc2c1NC2 + [H] | 107.3
- C-H: [c]1cncc2c1CN2 + [H] | 112.9

NC(=O)CCC(Br)C(F)(F)F

- C-Br: NC(=O)CC[CH]C(F)(F)F + [Br] | 69.1
- C-C: [CH2]C(N)=O + [CH2]C(Br)C(F)(F)F | 86.9
- C-C: N[C]=O + [CH2]CC(Br)C(F)(F)F | 89.1
- C-C: [CH2]CC(N)=O + FC(F)(F)[CH]Br | 92.5
- C-H: NC(=O)[CH]CC(Br)C(F)(F)F + [H] | 95.6
- C-C: NC(=O)CC[CH]Br + F[C](F)F | 95.9
- C-H: NC(=O)C[CH]C(Br)C(F)(F)F + [H] | 98.8
- C-H: NC(=O)CC[C](Br)C(F)(F)F + [H] | 100.0
- C-N: [NH2] + O=[C]CCC(Br)C(F)(F)F | 100.2
- N-H: [NH]C(=O)CCC(Br)C(F)(F)F + [H] | 113.9
- C-F: NC(=O)CCC(Br)[C](F)F + [F] | 123.6